## Electron affinities of radicals, computed (gas phase, 298.15 K, ±0.03 eV)

radical: anion; electron affinity (eV)
COC(=O)c1cccc(C(=O)O[CH]C=O)c1: COC(=O)c1cccc(C(=O)O[CH-]C=O)c1; 2.225